A distorted molecule: calculated positions (Å) and forces (eV/Å, ±0.009); atoms in the order of the SMILES, hydrogens last

## O=C(O)Nc1cccs1

Energy above the relaxed shape: 6.130 eV

atom x y z Fx Fy Fz
O1 2.246 -0.410 -1.624 -0.133 2.772 4.135
C2 2.155 0.299 -0.527 5.825 -2.152 -6.233
O3 3.171 1.059 0.055 3.310 -1.965 -3.503
N4 1.121 0.425 0.148 5.203 7.398 9.572
C5 -0.020 0.041 0.063 -14.202 -5.080 -3.124
C6 -1.258 0.229 0.802 8.616 5.435 7.233
C7 -2.356 -0.333 0.596 -4.367 -5.984 -7.689
C8 -2.053 -1.069 -0.802 -5.029 2.326 6.963
S9 -0.649 -0.870 -1.369 6.490 1.281 -0.726
H10 4.060 0.819 -0.563 -3.668 0.973 2.459
H11 1.236 1.105 1.221 0.021 -2.501 -4.277
H12 -1.237 0.738 1.951 0.671 -0.809 -3.098
H13 -3.321 -0.387 1.049 0.028 0.196 0.308
H14 -2.752 -1.522 -1.343 -2.764 -1.888 -2.023